Computed positions (Å) and forces (eV/Å, ±0.009), distorted molecules. Atoms in the order of the SMILES, hydrogens last

# CS/C=C(\C)c1cccs1

Energy above the relaxed shape: 0.17 eV

atom x y z Fx Fy Fz
C1 3.22 -1.04 -2.06 -0.02 0.02 -0.01
S2 2.88 -0.02 -0.62 0.00 0.01 -0.01
C3 1.13 -0.11 -0.62 0.04 0.00 -0.02
C4 0.35 0.23 0.41 -0.03 0.00 0.02
C5 0.91 0.69 1.73 -0.01 -0.02 0.01
C6 -1.11 0.18 0.31 0.01 0.02 0.02
C7 -2.02 0.59 1.25 0.02 -0.02 -0.02
C8 -3.37 0.41 0.84 -0.13 0.01 0.04
C9 -3.47 -0.13 -0.41 -2.27 -0.63 -1.42
S10 -1.93 -0.43 -1.09 -0.02 -0.03 -0.06
H11 2.89 -2.06 -1.90 -0.01 -0.02 0.00
H12 4.29 -1.02 -2.21 0.01 0.00 0.00
H13 2.74 -0.62 -2.95 0.00 -0.01 0.01
H14 0.70 -0.43 -1.56 -0.01 -0.01 -0.01
H15 0.46 0.14 2.55 0.01 0.01 -0.01
H16 0.70 1.75 1.88 0.00 0.01 0.00
H17 1.98 0.55 1.76 0.00 0.00 0.00
H18 -1.74 1.01 2.20 -0.01 0.00 -0.01
H19 -4.23 0.67 1.45 0.02 0.00 -0.01
H20 -4.45 -0.40 -1.01 2.39 0.66 1.47

# CS[C@H]1CCC=C[C@@H]1c1ccc(C#N)cc1

Energy above the relaxed shape: 4.35 eV

atom x y z Fx Fy Fz
C1 0.79 0.02 -2.68 7.64 -2.46 2.17
S2 0.65 -1.65 -1.76 1.58 0.82 -2.66
C3 -0.69 -1.35 -0.67 3.43 -1.66 2.00
C4 -1.43 -2.64 -0.57 -3.20 3.38 2.91
C5 -2.72 -2.25 0.26 1.73 -3.78 4.90
C6 -2.46 -1.54 1.66 7.16 1.77 -5.79
C7 -1.22 -0.85 1.75 -2.99 -5.00 -3.81
C8 -0.03 -0.98 0.73 -6.17 2.08 -0.80
C9 0.61 0.31 0.68 2.63 4.43 -0.62
C10 -0.16 1.60 0.53 2.98 -4.41 0.40
C11 0.50 2.75 0.39 3.87 -3.18 1.19
C12 1.91 2.70 0.57 1.26 5.49 -1.44
C13 2.63 4.12 0.43 -2.06 -4.02 0.26
N14 3.18 5.09 0.13 0.63 1.25 -0.08
C15 2.75 1.65 0.62 -2.53 -2.65 0.52
C16 2.05 0.38 0.72 -1.12 1.43 -0.56
H17 1.32 0.68 -1.92 -1.27 -0.33 -1.02
H18 1.66 -0.13 -3.50 -2.25 0.08 1.58
H19 -0.06 0.31 -3.06 -4.07 1.50 -1.73
H20 -1.24 -0.64 -1.16 -1.76 2.16 -0.41
H21 -0.92 -3.37 -0.04 1.14 -1.66 0.41
H22 -1.80 -2.82 -1.51 -0.45 -1.43 -2.20
H23 -3.39 -1.77 -0.29 -2.50 2.29 -2.28
H24 -3.28 -3.18 0.63 0.62 0.57 -0.91
H25 -3.06 -1.41 2.44 -3.11 0.11 2.87
H26 -1.01 -0.43 2.61 1.11 2.30 4.23
H27 0.67 -1.65 0.98 1.91 -2.77 0.87
H28 -1.17 1.57 0.63 -2.76 -0.16 -0.07
H29 0.04 3.61 0.45 -2.23 4.40 -0.18
H30 3.80 1.79 0.63 0.79 -0.20 0.11
H31 2.64 -0.52 0.72 -0.05 -0.36 0.16